Vibrations (calculated, isolated molecules, harmonic)

**C=CCC(=O)/N=C/S(C)(=O)=O, C6H9NO3S**

Harmonic vibrations (cm^-1): 23, 36, 67, 97, 106, 118, 190, 196, 254, 294, 315, 355, 401, 448, 466, 527, 572, 646, 706, 761, 848, 900, 918, 940, 956, 964, 976, 978, 1022, 1079, 1171, 1186, 1274, 1301, 1324, 1327, 1357, 1381, 1452, 1455, 1459, 1478, 1687, 1703, 1792, 3070, 3070, 3092, 3134, 3149, 3168, 3175, 3194, 3244
Zero-point energy: 4.080 eV
Entropy at 298.15 K (vibrations below 60 cm^-1 counted as 60): 466.4 J/(mol K)
Rotational constants (GHz): 1.588, 0.581, 0.490

**C=CCC(=O)/N=C\S(C)(=O)=O, C6H9NO3S**

Harmonic vibrations (cm^-1): 30, 51, 74, 115, 130, 151, 197, 219, 235, 320, 331, 391, 404, 464, 504, 524, 583, 629, 665, 734, 798, 867, 901, 935, 947, 970, 984, 989, 1015, 1098, 1152, 1179, 1254, 1314, 1324, 1355, 1364, 1388, 1442, 1455, 1466, 1471, 1700, 1702, 1777, 3035, 3053, 3102, 3138, 3149, 3162, 3175, 3182, 3243
Zero-point energy: 4.082 eV
Entropy at 298.15 K (vibrations below 60 cm^-1 counted as 60): 457.0 J/(mol K)
Rotational constants (GHz): 1.748, 0.638, 0.581

**N[C@@H]1CCC[C@@H]1Cl, C5H10ClN**

Harmonic vibrations (cm^-1): 92, 145, 215, 277, 319, 374, 527, 578, 637, 727, 788, 856, 875, 905, 922, 977, 1025, 1056, 1082, 1148, 1161, 1224, 1234, 1245, 1283, 1297, 1318, 1336, 1352, 1353, 1430, 1487, 1494, 1518, 1664, 3023, 3046, 3066, 3077, 3110, 3117, 3123, 3132, 3496, 3583
Zero-point energy: 4.072 eV
Entropy at 298.15 K (vibrations below 60 cm^-1 counted as 60): 350.7 J/(mol K)
Rotational constants (GHz): 2.521, 2.292, 1.538

**c1nc2c(c3nscc13)CCCC2, C10H10N2S**

Harmonic vibrations (cm^-1): 78, 107, 181, 208, 218, 304, 340, 396, 435, 454, 475, 523, 542, 559, 625, 631, 738, 764, 784, 790, 839, 845, 879, 886, 911, 924, 937, 983, 1021, 1092, 1108, 1129, 1159, 1166, 1193, 1220, 1273, 1287, 1307, 1322, 1373, 1381, 1382, 1390, 1416, 1468, 1477, 1484, 1497, 1506, 1530, 1560, 1641, 3024, 3025, 3029, 3034, 3080, 3086, 3088, 3092, 3155, 3244
Zero-point energy: 4.997 eV
Entropy at 298.15 K (vibrations below 60 cm^-1 counted as 60): 409.0 J/(mol K)
Rotational constants (GHz): 1.598, 0.525, 0.402